## Calculated bond lengths and angles (gas phase, atoms numbered as in the SMILES, hydrogens last)

### FC(F)(F)OCC=C=Cc1ccc(Cl)cc1

bond: length (Å)
F1-C2: 1.320
C2-F3: 1.339
C2-F4: 1.339
C2-O5: 1.337
O5-C6: 1.444
C6-C7: 1.494
C7=C8: 1.307
C8=C9: 1.312
C9-C10: 1.470
C10:C11: 1.398
C11:C12: 1.385
C12:C13: 1.391
C13-Cl14: 1.730
C13:C15: 1.387
C15:C16: 1.390
C16:C10: 1.395

angle: value (degrees)
F1-C2-F3: 108.4
F1-C2-F4: 108.2
F1-C2-O5: 108.5
F3-C2-F4: 106.4
F3-C2-O5: 112.6
F4-C2-O5: 112.6
C2-O5-C6: 114.7
O5-C6-C7: 106.9
C6-C7-C8: 122.3
C7-C8-C9: 178.8
C8-C9-C10: 124.6
C9-C10-C11: 121.9
C9-C10-C16: 119.4
C11-C10-C16: 118.8

### FC(F)(F)OCC=C=Cc1ccco1

bond: length (Å)
F1-C2: 1.320
C2-F3: 1.339
C2-F4: 1.340
C2-O5: 1.336
O5-C6: 1.444
C6-C7: 1.493
C7=C8: 1.306
C8=C9: 1.313
C9-C10: 1.447
C10:C11: 1.362
C11:C12: 1.430
C12:C13: 1.355
C13:O14: 1.360
O14:C10: 1.360

angle: value (degrees)
F1-C2-F3: 108.3
F1-C2-F4: 108.2
F1-C2-O5: 108.5
F3-C2-F4: 106.4
F3-C2-O5: 112.6
F4-C2-O5: 112.7
C2-O5-C6: 114.7
O5-C6-C7: 107.0
C6-C7-C8: 122.4
C7-C8-C9: 179.3
C8-C9-C10: 124.7
C9-C10-C11: 131.5
C9-C10-O14: 118.3
C11-C10-O14: 110.2

### FC(F)(F)c1ccc(CC=C=CC2CCC2)cc1

bond: length (Å)
F1-C2: 1.339
C2-F3: 1.344
C2-F4: 1.336
C2-C5: 1.498
C5:C6: 1.388
C6:C7: 1.390
C7:C8: 1.391
C8-C9: 1.501
C9-C10: 1.516
C10=C11: 1.309
C11=C12: 1.309
C12-C13: 1.493
C13-C14: 1.550
C14-C15: 1.544
C15-C16: 1.544
C8:C17: 1.395
C17:C18: 1.386
C18:C5: 1.392
C16-C13: 1.548

angle: value (degrees)
F1-C2-F3: 106.5
F1-C2-F4: 107.4
F1-C2-C5: 112.0
F3-C2-F4: 106.8
F3-C2-C5: 111.5
F4-C2-C5: 112.4
C2-C5-C6: 120.5
C2-C5-C18: 119.2
C6-C5-C18: 120.3
C5-C6-C7: 119.6
C6-C7-C8: 120.9
C7-C8-C9: 121.0
C7-C8-C17: 118.8
C9-C8-C17: 120.0

### FC(F)C=C=CCc1ccc(Cl)cc1

bond: length (Å)
F1-C2: 1.360
C2-F3: 1.362
C2-C4: 1.490
C4=C5: 1.308
C5=C6: 1.306
C6-C7: 1.509
C7-C8: 1.508
C8:C9: 1.392
C9:C10: 1.391
C10:C11: 1.387
C11-Cl12: 1.731
C11:C13: 1.390
C13:C14: 1.388
C14:C8: 1.395

angle: value (degrees)
F1-C2-F3: 106.3
F1-C2-C4: 110.1
F3-C2-C4: 110.2
C2-C4-C5: 121.1
C4-C5-C6: 178.4
C5-C6-C7: 123.7
C6-C7-C8: 111.3
C7-C8-C9: 121.2
C7-C8-C14: 120.2
C9-C8-C14: 118.7
C8-C9-C10: 121.1
C9-C10-C11: 119.1
C10-C11-Cl12: 119.5
C10-C11-C13: 121.0

### FC(F)C=C=CCc1ccco1

bond: length (Å)
F1-C2: 1.362
C2-F3: 1.361
C2-C4: 1.490
C4=C5: 1.308
C5=C6: 1.305
C6-C7: 1.511
C7-C8: 1.486
C8:C9: 1.356
C9:C10: 1.434
C10:C11: 1.353
C11:O12: 1.362
O12:C8: 1.363

angle: value (degrees)
F1-C2-F3: 106.2
F1-C2-C4: 110.1
F3-C2-C4: 110.2
C2-C4-C5: 121.1
C4-C5-C6: 178.3
C5-C6-C7: 123.2
C6-C7-C8: 111.9
C7-C8-C9: 133.4
C7-C8-O12: 116.4
C9-C8-O12: 110.2
C8-C9-C10: 106.4
C9-C10-C11: 106.0
C10-C11-O12: 110.6
C11-O12-C8: 106.9